A distorted molecule, calculated forces (kcal/mol/Å, ±0.2) and positions (Å). Atoms in the order of the SMILES, hydrogens last

O=C(CC(F)(F)F)O/N=C\C1CCC1:

Energy above the relaxed shape: 93.0 kcal/mol

{"atoms": ["O", "C", "C", "C", "F", "F", "F", "O", "N", "C", "C", "C", "C", "C", "H", "H", "H", "H", "H", "H", "H", "H", "H", "H"],
 "forces": [[-34.2, 42.2, -170.0], [39.4, -7.5, 244.9], [-18.0, -123.5, -25.1], [157.0, -37.6, 64.3], [41.2, 1.1, -15.8], [9.7, 16.3, 13.4], [-198.2, 70.0, -59.6], [-6.6, 12.6, -93.4], [-23.6, -104.8, 65.8], [74.2, 112.3, 69.5], [-124.9, -44.5, 41.1], [-49.1, -49.4, 68.4], [-27.9, 10.5, -35.5], [85.1, 117.5, -96.5], [29.9, 9.0, -9.8], [-22.0, 25.6, -4.7], [-19.2, 16.1, -66.8], [55.5, -17.3, 4.5], [20.7, 23.5, 14.9], [22.2, 23.3, -35.6], [-6.8, -0.7, -25.6], [19.8, -25.4, 14.3], [11.8, -50.0, 56.4], [-35.8, -19.5, -19.1]],
 "positions": [[-0.563, 2.614, -1.545], [-0.339, 2.098, -0.583], [-0.118, 3.04, 0.834], [-0.127, 4.451, 0.519], [0.77, 4.807, -0.384], [0.206, 5.069, 1.681], [-1.156, 4.906, 0.144], [-0.31, 0.744, -0.289], [-0.104, 0.37, 0.967], [-0.289, -1.007, 1.044], [-0.275, -1.828, -0.148], [-0.17, -3.368, 0.127], [0.567, -3.522, -1.157], [0.821, -2.061, -1.058], [-1.038, 2.78, 1.444], [0.796, 2.592, 1.308], [-0.04, -1.372, 2.165], [-1.357, -1.585, -0.607], [0.424, -3.721, 0.956], [-1.104, -3.981, 0.454], [-0.222, -3.686, -1.858], [1.381, -4.121, -1.458], [0.738, -1.321, -2.072], [1.825, -1.745, -0.559]]}